# Geometry and vibrations (computed, gas phase, Å, at the energy minimum)

## O=CCSCS, C3H6OS2

12
C3H6OS2
O 1.35 -1.15 0.86
C 1.59 -0.21 0.13
C 0.81 1.06 0.16
S -0.37 0.99 -1.20
C -1.35 -0.44 -0.70
S -2.12 -0.36 0.93
H 2.36 -0.28 -0.65
H 1.44 1.92 -0.04
H 0.28 1.18 1.11
H -0.76 -1.35 -0.77
H -2.15 -0.50 -1.43
H -1.07 -0.85 1.60

Vibrational wavenumbers, cm⁻¹: 74, 102, 154, 220, 289, 320, 335, 500, 661, 713, 737, 773, 886, 960, 1019, 1050, 1190, 1207, 1228, 1250, 1412, 1439, 1457, 1760, 2695, 2963, 3073, 3084, 3145, 3148
Zero-point energy: 54.1 kcal/mol
Entropy at 298.15 K (vibrations below 60 cm^-1 counted as 60): 364.1 J/(mol K)
Rotational constants (GHz): 2.852, 1.873, 1.318

## O=CCSCc1ccc(C(F)(F)F)cc1, C10H9F3OS

24
C10H9F3OS
O 2.41 -2.45 1.10
C 1.63 -3.25 0.63
C 0.55 -2.89 -0.34
S -0.99 -2.83 0.61
C -0.66 -1.35 1.61
C -0.53 -0.10 0.79
C 0.72 0.49 0.61
C 0.85 1.65 -0.16
C -0.28 2.21 -0.74
C -0.14 3.42 -1.61
F -1.24 4.17 -1.62
F 0.11 3.09 -2.89
F 0.87 4.21 -1.22
C -1.53 1.63 -0.57
C -1.65 0.48 0.19
H 1.64 -4.31 0.95
H 0.41 -3.67 -1.09
H 0.75 -1.93 -0.82
H -1.52 -1.29 2.28
H 0.23 -1.51 2.22
H 1.59 0.04 1.06
H 1.81 2.10 -0.29
H -2.40 2.07 -1.02
H -2.62 0.02 0.33

Vibrational wavenumbers, cm⁻¹: 8, 34, 47, 61, 94, 120, 135, 188, 224, 270, 298, 339, 344, 408, 417, 422, 494, 511, 584, 599, 627, 644, 689, 720, 766, 769, 838, 855, 856, 868, 905, 979, 994, 998, 1039, 1051, 1091, 1127, 1174, 1176, 1197, 1208, 1209, 1232, 1236, 1282, 1339, 1353, 1359, 1415, 1449, 1454, 1472, 1560, 1630, 1668, 1764, 2957, 3064, 3070, 3121, 3142, 3181, 3189, 3210, 3211
Zero-point energy: 108.3 kcal/mol
Entropy at 298.15 K (vibrations below 60 cm^-1 counted as 60): 505.3 J/(mol K)
Rotational constants (GHz): 1.181, 0.242, 0.223

## O=CCSCc1ccc(F)cc1, C9H9FOS

21
C9H9FOS
O 1.57 -0.17 -2.76
C 0.42 -0.23 -3.14
C -0.71 -0.67 -2.27
S -1.59 0.83 -1.76
C -0.34 1.53 -0.64
C -0.07 0.67 0.56
C -1.01 0.56 1.58
C -0.77 -0.24 2.69
C 0.43 -0.93 2.76
F 0.67 -1.70 3.83
C 1.39 -0.84 1.76
C 1.13 -0.04 0.66
H 0.14 0.12 -4.15
H -0.36 -1.23 -1.40
H -1.43 -1.26 -2.84
H 0.57 1.72 -1.20
H -0.77 2.49 -0.35
H -1.95 1.10 1.50
H -1.49 -0.33 3.49
H 2.31 -1.40 1.85
H 1.85 0.03 -0.14

Vibrational wavenumbers, cm⁻¹: 35, 57, 76, 95, 136, 176, 267, 297, 326, 371, 422, 424, 480, 493, 540, 643, 681, 710, 749, 774, 832, 853, 856, 860, 902, 961, 981, 996, 1036, 1052, 1112, 1174, 1179, 1198, 1231, 1234, 1266, 1282, 1323, 1342, 1415, 1449, 1454, 1471, 1553, 1644, 1658, 1764, 2954, 3063, 3069, 3120, 3141, 3181, 3190, 3216, 3217
Zero-point energy: 100.0 kcal/mol
Entropy at 298.15 K (vibrations below 60 cm^-1 counted as 60): 447.7 J/(mol K)
Rotational constants (GHz): 1.590, 0.456, 0.393

## O=CCSCc1ccco1, C7H8O2S

18
C7H8O2S
O -2.74 0.17 0.59
C -2.66 0.58 -0.55
C -1.41 1.17 -1.12
S -0.64 -0.11 -2.14
C -0.16 -1.28 -0.82
C 0.81 -0.72 0.14
C 0.68 -0.21 1.39
C 1.99 0.23 1.79
C 2.80 -0.05 0.75
O 2.11 -0.62 -0.27
H -3.50 0.45 -1.25
H -1.64 1.99 -1.80
H -0.73 1.50 -0.34
H -1.05 -1.60 -0.28
H 0.26 -2.13 -1.34
H -0.24 -0.15 1.95
H 2.27 0.68 2.72
H 3.86 0.09 0.58

Vibrational wavenumbers, cm⁻¹: 46, 60, 93, 105, 146, 236, 297, 342, 354, 492, 611, 625, 698, 721, 742, 754, 837, 846, 884, 894, 902, 954, 995, 1030, 1052, 1102, 1160, 1189, 1201, 1232, 1248, 1287, 1301, 1414, 1428, 1451, 1456, 1546, 1636, 1763, 2953, 3070, 3074, 3135, 3142, 3256, 3267, 3293
Zero-point energy: 86.2 kcal/mol
Entropy at 298.15 K (vibrations below 60 cm^-1 counted as 60): 416.5 J/(mol K)
Rotational constants (GHz): 2.017, 0.803, 0.653

## O=[N+]([O-])CSCBr, C2H4BrNO2S

11
C2H4BrNO2S
O 2.75 -0.47 0.40
N 1.55 -0.39 0.60
O 1.03 0.04 1.62
C 0.62 -0.82 -0.49
S -0.13 0.58 -1.31
C -1.37 1.03 -0.11
Br -2.76 -0.30 0.15
H -0.14 -1.45 -0.03
H 1.22 -1.36 -1.22
H -0.93 1.21 0.87
H -1.85 1.93 -0.48

Vibrational wavenumbers, cm⁻¹: 32, 46, 132, 187, 247, 296, 464, 600, 603, 726, 745, 817, 822, 925, 951, 1151, 1216, 1227, 1300, 1398, 1438, 1447, 1614, 3096, 3114, 3188, 3195
Zero-point energy: 44.3 kcal/mol
Entropy at 298.15 K (vibrations below 60 cm^-1 counted as 60): 383.8 J/(mol K)
Rotational constants (GHz): 3.104, 0.696, 0.628

## O=[N+]([O-])CSCC(F)(F)F, C3H4F3NO2S

14
C3H4F3NO2S
O 1.58 1.26 -1.26
N 1.06 0.45 -2.01
O 1.52 0.05 -3.06
C -0.26 -0.10 -1.57
S -0.04 -1.41 -0.36
C 0.36 -0.46 1.11
C -0.85 0.07 1.85
F -1.58 0.89 1.08
F -0.47 0.76 2.93
F -1.65 -0.92 2.26
H -0.84 0.72 -1.17
H -0.72 -0.55 -2.44
H 1.02 0.37 0.87
H 0.88 -1.14 1.78

Vibrational wavenumbers, cm⁻¹: 35, 44, 60, 130, 163, 217, 261, 359, 376, 467, 538, 539, 606, 648, 724, 783, 814, 861, 867, 925, 965, 1119, 1178, 1219, 1271, 1303, 1316, 1355, 1399, 1452, 1461, 1614, 3092, 3119, 3156, 3202
Zero-point energy: 53.8 kcal/mol
Entropy at 298.15 K (vibrations below 60 cm^-1 counted as 60): 421.1 J/(mol K)
Rotational constants (GHz): 2.368, 0.624, 0.567